## Conformers, calculated (isolated molecules, atoms numbered as in the SMILES, hydrogens last, ±0.1 kcal/mol)

### COC(=O)[C@H]1C[N@]1[C@H]1CO1

conformer	shape	energy above the lowest (kcal/mol)
1	C1-O2-C3-O4 0°; O2-C3-C5-C6 162°; C6-N7-C8-C9 -120°	0.00
2	C1-O2-C3-O4 2°; O2-C3-C5-C6 -21°; C6-N7-C8-C9 -119°	0.18
3	C1-O2-C3-O4 0°; O2-C3-C5-C6 157°; C6-N7-C8-C9 127°	2.75
4	C1-O2-C3-O4 2°; O2-C3-C5-C6 -32°; C6-N7-C8-C9 125°	3.13

### COC(=O)[C@H]1C[N@@]1[C@H]1CO1

conformer	shape	energy above the lowest (kcal/mol)
1	C1-O2-C3-O4 0°; O2-C3-C5-C6 153°; C6-N7-C8-C9 174°	0.00
2	C1-O2-C3-O4 1°; O2-C3-C5-C6 152°; C6-N7-C8-C9 -180°	0.00
3	C1-O2-C3-O4 5°; O2-C3-C5-C6 38°; C6-N7-C8-C9 -56°	0.04
4	C1-O2-C3-O4 -4°; O2-C3-C5-C6 -133°; C6-N7-C8-C9 -52°	0.12
5	C1-O2-C3-O4 1°; O2-C3-C5-C6 -22°; C6-N7-C8-C9 173°	1.85

### COC(=O)[C@H]1C[N@@]1[C@@H]1CO1

conformer	shape	energy above the lowest (kcal/mol)
1	C1-O2-C3-O4 -1°; O2-C3-C5-C6 161°; C6-N7-C8-C9 -137°	0.00
2	C1-O2-C3-O4 0°; O2-C3-C5-C6 157°; C6-N7-C8-C9 -133°	0.02
3	C1-O2-C3-O4 9°; O2-C3-C5-C6 24°; C6-N7-C8-C9 128°	0.61
4	C1-O2-C3-O4 6°; O2-C3-C5-C6 -22°; C6-N7-C8-C9 -158°	1.94

### O/N=C(/CC(F)F)c1ccc(C(F)(F)F)cc1

conformer	shape	energy above the lowest (kcal/mol)
1	H18-O1-N2-C3 178°; N2-C3-C4-C5 -120°; C3-C4-C5-F6 -180°; N2-C3-C8-C9 55°; C10-C11-C12-F13 -18°	0.00
2	H18-O1-N2-C3 178°; N2-C3-C4-C5 -118°; C3-C4-C5-F6 -180°; N2-C3-C8-C9 53°; C10-C11-C12-F13 136°	0.01
3	H18-O1-N2-C3 177°; N2-C3-C4-C5 67°; C3-C4-C5-F6 -178°; N2-C3-C8-C9 -137°; C10-C11-C12-F13 -82°	0.07
4	H18-O1-N2-C3 176°; N2-C3-C4-C5 -101°; C3-C4-C5-F6 -63°; N2-C3-C8-C9 -132°; C10-C11-C12-F13 93°	0.28
5	H18-O1-N2-C3 -179°; N2-C3-C4-C5 83°; C3-C4-C5-F6 179°; N2-C3-C8-C9 90°; C10-C11-C12-F13 -145°	1.26